Geometry and vibrations, calculated (isolated molecules, Å, at the energy minimum)

**CSc1nnc(C(F)F)c(C(=O)OC[C@H](/C=N\O)[C@H]2CCCS2)n1, C13H16F2N4O3S2**

40
CSc1nnc(C(F)F)c(C(=O)OC[C@H](/C=N\O)[C@H]2CCCS2)n1
C -0.0913 2.8694 -2.8921
H -2.9201 -1.3667 -1.6593
H -1.0683 -6.9091 0.8165
C -1.5737 -6.7869 1.7688
C 0.6509 1.3520 1.3004
H 1.0499 1.3164 2.3102
C 1.1920 1.7609 -1.1318
C -1.7602 -2.1007 -0.0141
C -2.1086 -1.0384 -1.0148
H 0.0108 3.5561 -0.8591
C -1.1074 -1.8728 1.2103
C -0.0539 2.6048 -1.3940
H -1.3963 -7.6531 2.4013
H 1.4127 4.4287 -2.9842
N -0.8626 -2.8741 2.0256
F -1.0371 -0.7341 -1.7903
N 2.9962 3.4026 1.6874
H -0.2175 2.0096 1.2847
S 2.4642 2.3613 -2.3103
O 0.2231 0.0255 0.9160
H -0.9476 2.0857 -1.0491
H -0.2915 1.9369 -3.4215
H 2.5518 1.0911 0.3944
H -0.8649 3.5883 -3.1625
H 0.9745 0.7262 -1.3870
C -1.2601 -4.0852 1.5903
F -2.4752 0.1057 -0.3795
S -0.8928 -5.3900 2.6745
C 1.2937 3.3825 -3.2631
N -2.1571 -3.3153 -0.3569
H 3.9614 2.5606 3.0370
O -1.1829 -0.0020 2.6819
H 1.5166 3.2738 -4.3214
O 3.3568 2.2285 2.3702
H -2.6381 -6.6533 1.6068
H 1.9246 4.0253 0.1494
N -1.8982 -4.3419 0.4454
C 1.7168 1.7893 0.3066
C -0.7078 -0.5056 1.7037
C 2.2172 3.1477 0.7096

Vibrational wavenumbers, cm⁻¹: 14, 28, 34, 47, 55, 58, 63, 72, 80, 90, 94, 138, 150, 156, 174, 178, 200, 203, 221, 235, 245, 260, 283, 309, 350, 370, 407, 426, 436, 446, 467, 495, 502, 557, 564, 594, 612, 665, 681, 685, 702, 735, 746, 749, 798, 837, 849, 861, 866, 874, 920, 924, 936, 966, 981, 985, 998, 1008, 1029, 1050, 1079, 1082, 1098, 1109, 1122, 1129, 1171, 1178, 1190, 1214, 1243, 1265, 1273, 1281, 1299, 1302, 1329, 1333, 1344, 1352, 1364, 1367, 1382, 1386, 1391, 1405, 1421, 1441, 1468, 1480, 1491, 1491, 1508, 1515, 1545, 1584, 1704, 1812, 3035, 3049, 3060, 3060, 3066, 3079, 3098, 3102, 3111, 3127, 3133, 3147, 3164, 3173, 3194, 3846
Zero-point energy: 187.3 kcal/mol
Entropy at 298.15 K (vibrations below 60 cm^-1 counted as 60): 702.7 J/(mol K)
Rotational constants (GHz): 0.355, 0.105, 0.091

**CC(=O)OC[C@H](OC(C)=O)C(N)=O, C7H11NO5**

24
CC(=O)OC[C@H](OC(C)=O)C(N)=O
H -0.7390 1.0798 2.1090
O -0.7475 -1.5714 0.0657
H 0.0051 -2.1782 -3.0469
O 0.3951 -1.1125 3.1792
C -1.3368 -0.5785 0.9155
C -0.1282 -2.4570 -2.0082
C 0.3724 2.6135 -1.3790
H 0.2438 1.8806 -2.1739
C -0.7387 -1.3131 -1.2565
C 0.7625 -0.4185 2.2523
H -2.0931 -0.0210 0.3710
H 1.4367 2.7426 -1.1978
H -1.7700 -1.1180 1.7518
H 2.2868 0.2975 1.0871
H 0.8218 -2.7344 -1.5582
O -1.1781 -0.3074 -1.7529
H -0.7898 -3.3188 -1.9404
H 2.7560 -0.7566 2.3949
H -0.0824 3.5535 -1.6691
O -1.3340 2.4923 0.3165
N 2.0501 -0.2602 1.8844
O 0.3848 1.0416 0.3705
C -0.3094 2.0871 -0.1579
C -0.2681 0.3571 1.4428

Vibrational wavenumbers, cm⁻¹: 45, 50, 61, 73, 80, 97, 114, 124, 166, 191, 249, 275, 306, 358, 376, 422, 509, 535, 547, 597, 605, 640, 652, 670, 772, 840, 861, 930, 970, 999, 1026, 1062, 1072, 1073, 1100, 1122, 1138, 1249, 1271, 1303, 1328, 1357, 1399, 1407, 1417, 1427, 1480, 1481, 1485, 1488, 1490, 1613, 1776, 1798, 1819, 3065, 3067, 3093, 3109, 3142, 3143, 3176, 3182, 3183, 3614, 3756
Zero-point energy: 118.4 kcal/mol
Entropy at 298.15 K (vibrations below 60 cm^-1 counted as 60): 509.6 J/(mol K)
Rotational constants (GHz): 0.848, 0.763, 0.515

**COC[C@H](CO)CC1CCC1, C9H18O2**

29
COC[C@H](CO)CC1CCC1
H -0.3419 1.0576 -0.5824
H 2.7654 -0.3078 2.8590
H 0.5511 -1.0613 1.4827
C -1.7811 -0.4647 -0.0777
C 1.8548 0.6334 1.1045
O -1.9483 1.0285 -2.7024
O -2.9542 0.3312 -0.2001
H -1.2359 -0.9220 -2.7081
C -2.9014 1.5016 0.5920
H 2.6624 -2.3497 1.4149
H -3.8484 2.0170 0.4639
H 4.0020 0.2585 1.7236
C 1.2402 -0.7287 0.7037
H -2.0914 2.1648 0.2821
H -0.0612 0.3717 -2.9516
C 0.6182 -0.8584 -0.6715
H 1.3813 -0.6018 -1.4127
H 1.2529 1.3182 1.6990
H 2.2217 1.1585 0.2209
C 2.6266 -1.3674 0.9489
H -2.7696 1.2443 1.6463
H -2.0603 -1.4577 -0.4360
H 3.2048 -1.3897 0.0243
C -0.5981 0.0413 -0.8972
C -0.9445 0.0854 -2.3809
H 0.3431 -1.9019 -0.8602
C 2.9931 -0.1376 1.8081
H -1.5163 -0.5484 0.9812
H -2.6649 0.8852 -2.0744

Vibrational wavenumbers, cm⁻¹: 25, 48, 74, 90, 115, 164, 170, 182, 246, 300, 321, 352, 401, 432, 452, 557, 590, 632, 772, 790, 838, 902, 905, 912, 939, 956, 965, 983, 1022, 1060, 1085, 1110, 1127, 1137, 1152, 1178, 1187, 1203, 1221, 1224, 1253, 1259, 1266, 1271, 1273, 1298, 1298, 1338, 1358, 1364, 1394, 1413, 1423, 1465, 1481, 1482, 1488, 1492, 1501, 1503, 1517, 1518, 1520, 2972, 3005, 3009, 3013, 3031, 3041, 3047, 3053, 3060, 3069, 3075, 3078, 3083, 3108, 3114, 3132, 3144, 3759
Zero-point energy: 165.5 kcal/mol
Entropy at 298.15 K (vibrations below 60 cm^-1 counted as 60): 465.5 J/(mol K)
Rotational constants (GHz): 1.817, 0.545, 0.479

**c1ccc(N2CCOCC2)cc1, C10H13NO**

25
c1ccc(N2CCOCC2)cc1
H -1.4156 -0.3389 -1.7030
C -0.6873 -0.2577 1.5493
H -0.3540 -1.2947 1.6992
H -2.2454 -0.4696 3.0164
N -0.5660 0.1190 0.1421
H 2.8742 -0.7017 -2.7963
O -2.9825 -0.9278 1.1959
C -2.8762 -0.5442 -0.1608
C 0.7561 0.2680 -0.3267
H -1.1732 -1.7525 -0.6536
C 1.2316 -0.3947 -1.4610
H 1.2657 1.6970 1.1990
C -1.4569 -0.6898 -0.6721
C 2.9165 1.3456 -0.1096
H 3.5608 2.0339 0.4195
H -2.4367 0.9232 1.9232
C 3.3833 0.6854 -1.2442
H -3.5480 -1.1905 -0.7213
H -0.0644 0.3907 2.1601
C 1.6220 1.1462 0.3404
C 2.5315 -0.1786 -1.9142
H -3.1981 0.4971 -0.2782
C -2.1291 -0.1269 1.9904
H 4.3905 0.8488 -1.5984
H 0.6011 -1.0875 -1.9963

Vibrational wavenumbers, cm⁻¹: 59, 80, 144, 241, 266, 300, 313, 410, 416, 442, 489, 528, 541, 625, 645, 706, 753, 775, 836, 872, 883, 903, 949, 958, 979, 997, 1014, 1051, 1058, 1078, 1099, 1108, 1147, 1173, 1174, 1206, 1216, 1239, 1259, 1292, 1328, 1337, 1362, 1370, 1374, 1400, 1415, 1432, 1487, 1489, 1494, 1499, 1506, 1537, 1629, 1652, 2957, 2966, 3002, 3004, 3090, 3113, 3115, 3121, 3180, 3186, 3200, 3209, 3218
Zero-point energy: 135.7 kcal/mol
Entropy at 298.15 K (vibrations below 60 cm^-1 counted as 60): 406.4 J/(mol K)
Rotational constants (GHz): 2.679, 0.536, 0.465

**CC[C@H]1CC[C@H]2[C@@H](CC(=O)c3n[nH]nc3N(C)C)C[C@@H]2C1, C16H26N4O**

47
CC[C@H]1CC[C@H]2[C@@H](CC(=O)c3n[nH]nc3N(C)C)C[C@@H]2C1
C 3.5615 4.4088 2.8597
H 4.4510 4.3425 3.4816
H 2.0240 -0.8757 -1.0994
N 1.3572 4.0097 1.4029
C -0.3566 -2.2629 -0.1241
C -0.3946 -0.8495 1.4613
C 1.7582 1.9438 0.6432
H -0.4892 -1.8357 -2.2305
H -2.0037 -4.1808 -0.9799
C -0.5777 -2.6908 -1.5548
N 3.4551 3.1774 2.0953
C -2.0081 -3.2661 -1.5800
N 0.3599 3.4919 0.6877
O 3.3090 0.1923 0.8747
H -2.2758 -3.5694 -2.5928
H -2.5308 -0.6006 -2.1931
H 4.5804 1.9030 0.8765
H -0.3487 0.1932 1.7710
H -0.4859 4.0069 0.5247
C -3.4313 -1.1778 -1.9739
H -0.5098 -1.4880 2.3375
H -4.0185 -2.9369 -0.9429
H -0.4780 -3.1445 0.5171
H -3.5301 -1.0898 0.7097
H 0.6161 0.1898 -0.9379
C -1.3797 -1.2307 0.3358
C 2.2766 3.0391 1.4006
H 0.1283 -3.4510 -1.8949
H 5.4942 2.7915 2.0922
C -2.7715 -1.8116 0.3974
H -4.9577 -2.2291 -3.0960
C -4.0691 -1.6247 -3.2834
H -1.3742 -0.4035 -0.3784
C 0.7461 -1.3998 0.5402
H 1.5429 -1.9439 1.0452
H 2.6875 4.5281 3.4931
C 1.3744 -0.3625 -0.3885
H 3.6413 5.2910 2.2150
C 4.6803 2.8601 1.3736
H -2.7912 -2.6411 1.1105
C 2.2528 0.5769 0.4053
N 0.5373 2.2928 0.2058
H -3.3838 -2.2192 -3.8858
C -3.1076 -2.3339 -1.0206
H -4.1137 -0.4946 -1.4614
H -4.3695 -0.7662 -3.8830
H 4.9231 3.6416 0.6435

Vibrational wavenumbers, cm⁻¹: 16, 22, 29, 50, 70, 88, 95, 131, 154, 170, 190, 200, 217, 226, 236, 251, 274, 292, 314, 334, 348, 377, 384, 394, 409, 447, 476, 485, 514, 536, 564, 598, 642, 658, 700, 710, 740, 751, 782, 794, 827, 836, 845, 892, 927, 947, 952, 966, 970, 990, 991, 1010, 1037, 1046, 1057, 1066, 1076, 1084, 1088, 1129, 1141, 1150, 1165, 1170, 1180, 1186, 1188, 1200, 1204, 1230, 1246, 1254, 1260, 1272, 1276, 1288, 1297, 1303, 1310, 1315, 1336, 1340, 1341, 1371, 1374, 1379, 1392, 1402, 1413, 1416, 1433, 1448, 1463, 1468, 1484, 1488, 1492, 1493, 1494, 1497, 1501, 1504, 1509, 1510, 1517, 1518, 1526, 1586, 1730, 2986, 2994, 3000, 3005, 3018, 3025, 3027, 3028, 3035, 3040, 3057, 3059, 3066, 3068, 3075, 3080, 3084, 3101, 3102, 3108, 3116, 3120, 3134, 3152, 3182, 3678
Zero-point energy: 259.9 kcal/mol
Entropy at 298.15 K (vibrations below 60 cm^-1 counted as 60): 616.0 J/(mol K)
Rotational constants (GHz): 0.709, 0.137, 0.126